**Bond strengths, calculated (gas phase, 298.15 K, some bonds left out, ±0.5 kcal/mol)**

O=C(O)c1cnccc1S

bond: radicals formed | bond dissociation enthalpy (kcal/mol)
C-H: O=C(O)c1cnc[c]c1S + [H] (hydrogen atom) | 114.1
O-H: [O]C(=O)c1cnccc1S + [H] (hydrogen atom) | 110.6
C-O: O=[C]c1cnccc1S + [OH] (hydroxyl radical) | 108.9
C-H: O=C(O)c1cn[c]cc1S + [H] (hydrogen atom) | 108.1
C-H: O=C(O)c1[c]nccc1S + [H] (hydrogen atom) | 107.4
C-C: O=[C]O + Sc1[c]cncc1 | 106.7
C-S: O=C(O)c1[c]ccnc1 + [SH] (sulfanyl radical) | 89.3
S-H: O=C(O)c1cnccc1[S] + [H] (hydrogen atom) | 85.4

O=C(O)c1cnccc1[N+](=O)[O-]

C-H: O=C(O)c1cnc[c]c1[N+](=O)[O-] + [H] (hydrogen atom) | 116.2
O-H: [O]C(=O)c1cnccc1[N+](=O)[O-] + [H] (hydrogen atom) | 111.2
C-H: O=C(O)c1[c]nccc1[N+](=O)[O-] + [H] (hydrogen atom) | 109.4
C-H: O=C(O)c1cn[c]cc1[N+](=O)[O-] + [H] (hydrogen atom) | 108.6
C-C: O=[C]O + O=[N+]([O-])c1[c]cncc1 | 102.0
C-N: O=C(O)c1[c]ccnc1 + O=[N+][O-] | 64.5

O=Cc1ccncc1-c1ccccc1

C-C: O=Cc1[c]cncc1 + [c]1ccccc1 (phenyl radical) | 119.2
C-H: O=Cc1[c]cncc1-c1ccccc1 + [H] (hydrogen atom) | 115.1
C-H: O=Cc1ccncc1-c1[c]cccc1 + [H] (hydrogen atom) | 113.2
C-H: O=Cc1ccncc1-c1cc[c]cc1 + [H] (hydrogen atom) | 113.2
C-H: O=Cc1ccncc1-c1c[c]ccc1 + [H] (hydrogen atom) | 112.9
C-H: O=Cc1c[c]ncc1-c1ccccc1 + [H] (hydrogen atom) | 108.2
C-H: O=Cc1ccn[c]c1-c1ccccc1 + [H] (hydrogen atom) | 107.4
C-C: [CH]=O (formyl radical) + [c]1ccncc1-c1ccccc1 | 95.1
C-H: O=[C]c1ccncc1-c1ccccc1 + [H] (hydrogen atom) | 90.4

O=Cc1ccncc1C(F)(F)F

C-F: O=Cc1ccncc1[C](F)F + [F] (fluorine atom) | 118.3
C-H: O=Cc1[c]cncc1C(F)(F)F + [H] (hydrogen atom) | 116.0
C-C: O=Cc1[c]cncc1 + F[C](F)F | 108.9
C-H: O=Cc1ccn[c]c1C(F)(F)F + [H] (hydrogen atom) | 108.5
C-H: O=Cc1c[c]ncc1C(F)(F)F + [H] (hydrogen atom) | 108.4
C-C: [CH]=O (formyl radical) + FC(F)(F)c1[c]ccnc1 | 94.9
C-H: O=[C]c1ccncc1C(F)(F)F + [H] (hydrogen atom) | 92.0

O=Cc1ccncc1C=O

C-H: O=Cc1[c]cncc1C=O + [H] (hydrogen atom) | 114.8
C-H: O=Cc1c[c]ncc1C=O + [H] (hydrogen atom) | 108.2
C-H: O=Cc1[c]nccc1C=O + [H] (hydrogen atom) | 107.4
C-C: O=Cc1[c]cncc1 + [CH]=O (formyl radical) | 97.5
C-C: [CH]=O (formyl radical) + O=Cc1[c]ccnc1 | 94.3
C-H: O=[C]c1ccncc1C=O + [H] (hydrogen atom) | 90.8
C-H: O=[C]c1cnccc1C=O + [H] (hydrogen atom) | 89.9

O=Cc1ccncc1CO

C-H: O=Cc1[c]cncc1CO + [H] (hydrogen atom) | 113.5
C-H: O=Cc1ccn[c]c1CO + [H] (hydrogen atom) | 108.1
C-H: O=Cc1c[c]ncc1CO + [H] (hydrogen atom) | 107.9
O-H: [O]Cc1cnccc1C=O + [H] (hydrogen atom) | 106.7
C-C: O=Cc1[c]cncc1 + [CH2]O | 103.0
C-C: [CH]=O (formyl radical) + OCc1[c]ccnc1 | 98.2
C-H: O=[C]c1ccncc1CO + [H] (hydrogen atom) | 91.9
C-O: [CH2]c1cnccc1C=O + [OH] (hydroxyl radical) | 82.0
C-H: O=Cc1ccncc1[CH]O + [H] (hydrogen atom) | 74.9